Geometry, calculated (isolated molecules, Å, at the energy minimum)

36
C12H15N3O6
N -1.1812 -5.4624 1.7429
O 2.9890 -1.6760 -2.6830
O -0.7341 -1.1636 0.8169
H 1.0116 1.7363 3.9715
H -0.5522 0.8939 3.8713
H -1.1509 3.2491 0.5531
H 0.7992 2.3631 -0.6704
H 2.0150 0.2056 -1.2778
H 1.1150 3.6722 -2.6678
C 0.0203 -2.1768 1.2301
H -1.5723 2.1991 -2.6234
O 0.0872 1.9081 2.1844
C -0.0658 0.0892 0.5634
C 0.3699 1.1361 3.3344
C 1.0679 -0.1290 -1.7029
O 1.0019 -1.5656 -1.6231
N -2.0846 -3.4956 1.1844
H -1.0327 0.0198 -1.3395
N -0.2507 -4.6300 1.7085
C -0.1011 0.4196 -0.9266
C 2.0538 -2.2037 -2.1512
C -1.1713 2.2241 0.1913
H 1.9289 -3.2821 -2.0236
H 0.9594 0.0139 0.9212
O -2.3754 -4.7862 1.4173
C 0.1397 3.3427 -3.0016
H 1.0366 0.1752 -2.7483
H 0.8883 0.2054 3.0864
O 1.1919 -2.1578 1.4855
C -0.7846 1.2447 1.2937
C -0.5953 2.5116 -2.2645
H -2.1809 2.0017 -0.1610
C -0.7996 -3.4113 1.3635
H -0.2138 3.7160 -3.9515
H -1.6508 0.8589 1.8412
C -0.1783 1.9541 -0.9446
SMILES: C=C[C@H]1C[C@H](OC)[C@@H](OC(=O)c2nnon2)[C@@H]1COC=O